Conformers (calculated, gas phase, atoms numbered as in the SMILES, hydrogens last, ±0.004 eV):

C#C/C=C/[C@H](C)O:

{"conformer": "1", "shape": "C3-C4-C5-C6 -121°; C4-C5-O7-H15 -55°", "relative_energy_ev": 0.000}
{"conformer": "2", "shape": "C3-C4-C5-C6 120°; C4-C5-O7-H15 179°", "relative_energy_ev": 0.031}
{"conformer": "3", "shape": "C3-C4-C5-C6 -113°; C4-C5-O7-H15 171°", "relative_energy_ev": 0.062}
{"conformer": "4", "shape": "C3-C4-C5-C6 -120°; C4-C5-O7-H15 68°", "relative_energy_ev": 0.069}
{"conformer": "5", "shape": "C3-C4-C5-C6 -11°; C4-C5-O7-H15 -173°", "relative_energy_ev": 0.086}

15
C#C/C=C/[C@H](C)O conformer 1, 0.000 eV
C -3.167 0.850 -1.895
C -2.287 0.734 -1.077
C -1.262 0.620 -0.093
C -0.221 -0.216 -0.198
C 0.852 -0.321 0.838
C 2.221 -0.014 0.270
O 0.920 -1.652 1.348
H -3.936 0.945 -2.621
H -1.347 1.263 0.776
H -0.129 -0.867 -1.061
H 0.628 0.378 1.652
H 2.440 -0.689 -0.556
H 2.978 -0.151 1.039
H 2.261 1.012 -0.092
H 0.048 -1.891 1.670

15
C#C/C=C/[C@H](C)O conformer 2, 0.031 eV
C -3.314 -1.909 -0.161
C -2.164 -1.555 -0.066
C -0.795 -1.170 0.038
C -0.414 0.071 0.360
C 1.010 0.510 0.464
C 1.303 1.643 -0.509
O 1.845 -0.610 0.216
H -4.328 -2.212 -0.241
H -0.045 -1.925 -0.153
H -1.161 0.831 0.554
H 1.176 0.871 1.487
H 1.169 1.291 -1.531
H 2.328 1.996 -0.388
H 0.634 2.486 -0.336
H 2.756 -0.317 0.264

15
C#C/C=C/[C@H](C)O conformer 3, 0.062 eV
C -3.758 0.609 -0.604
C -2.670 0.143 -0.365
C -1.405 -0.441 -0.066
C -0.236 0.122 -0.392
C 1.086 -0.473 -0.034
C 1.825 0.393 0.974
O 1.821 -0.578 -1.250
H -4.709 1.028 -0.821
H -1.418 -1.390 0.456
H -0.211 1.064 -0.927
H 0.921 -1.469 0.390
H 1.965 1.395 0.573
H 1.264 0.460 1.905
H 2.804 -0.033 1.196
H 2.722 -0.830 -1.034

15
C#C/C=C/[C@H](C)O conformer 4, 0.069 eV
C 1.842 -1.013 3.186
C 1.558 -0.661 2.066
C 1.256 -0.239 0.738
C 0.035 -0.320 0.197
C -0.287 0.135 -1.193
C -1.340 1.229 -1.191
O -0.697 -0.965 -2.003
H 2.082 -1.323 4.171
H 2.075 0.166 0.157
H -0.783 -0.730 0.782
H 0.625 0.500 -1.666
H -2.257 0.870 -0.720
H -1.569 1.527 -2.213
H -0.994 2.099 -0.635
H -1.545 -1.276 -1.676

C#C/C=C\[C@H](N)O:

{"conformer": "1", "shape": "C3-C4-C5-N6 -85°; C4-C5-N6-H12 74°; C4-C5-O7-H14 168°", "relative_energy_ev": 0.000}
{"conformer": "2", "shape": "C3-C4-C5-N6 -82°; C4-C5-N6-H12 -44°; C4-C5-O7-H14 168°", "relative_energy_ev": 0.000}
{"conformer": "3", "shape": "C3-C4-C5-N6 -134°; C4-C5-N6-H12 -63°; C4-C5-O7-H14 -59°", "relative_energy_ev": 0.003}
{"conformer": "4", "shape": "C3-C4-C5-N6 87°; C4-C5-N6-H12 -60°; C4-C5-O7-H14 53°", "relative_energy_ev": 0.023}
{"conformer": "5", "shape": "C3-C4-C5-N6 -125°; C4-C5-N6-H12 -180°; C4-C5-O7-H14 -72°", "relative_energy_ev": 0.114}

14
C#C/C=C\[C@H](N)O conformer 1, 0.000 eV
C 1.799 -1.097 -1.902
C 1.348 -0.083 -1.424
C 0.800 1.116 -0.878
C 0.017 1.133 0.208
C -0.382 -0.099 0.967
N -1.548 -0.786 0.439
O -0.658 0.323 2.283
H 2.203 -1.984 -2.323
H 1.028 2.037 -1.397
H -0.388 2.070 0.570
H 0.441 -0.818 0.947
H -1.301 -1.277 -0.412
H -2.271 -0.116 0.206
H -1.087 -0.420 2.716

14
C#C/C=C\[C@H](N)O conformer 2, 0.000 eV
C 0.718 -1.794 2.050
C 0.439 -1.680 0.880
C 0.089 -1.549 -0.496
C -0.032 -0.363 -1.108
C 0.176 0.952 -0.415
N -0.969 1.427 0.344
O 0.476 1.887 -1.425
H 0.976 -1.900 3.075
H -0.097 -2.463 -1.042
H -0.314 -0.318 -2.151
H 1.002 0.859 0.295
H -1.819 1.301 -0.193
H -1.062 0.888 1.196
H 0.418 2.753 -1.011

14
C#C/C=C\[C@H](N)O conformer 3, 0.003 eV
C 1.580 0.834 2.403
C 1.568 0.569 1.225
C 1.586 0.274 -0.171
C 0.511 -0.116 -0.867
C -0.864 -0.267 -0.293
N -1.436 -1.503 -0.721
O -1.687 0.824 -0.733
H 1.590 1.056 3.441
H 2.538 0.381 -0.673
H 0.609 -0.307 -1.929
H -0.814 -0.267 0.797
H -1.546 -1.503 -1.727
H -2.355 -1.619 -0.316
H -1.281 1.644 -0.436

14
C#C/C=C\[C@H](N)O conformer 4, 0.023 eV
C 0.332 2.117 1.559
C -0.446 1.458 0.910
C -1.391 0.684 0.172
C -1.079 -0.326 -0.651
C 0.311 -0.842 -0.938
N 0.621 -1.836 0.061
O 1.279 0.178 -1.099
H 1.012 2.702 2.127
H -2.431 0.941 0.322
H -1.890 -0.865 -1.121
H 0.301 -1.344 -1.904
H 0.584 -1.430 0.988
H 1.552 -2.199 -0.090
H 1.244 0.761 -0.334

C#C/C=C/[C@H](O)C(=C)C:

{"conformer": "1", "shape": "C3-C4-C5-O6 2°; C4-C5-O6-H14 180°; C4-C5-C7-C8 -120°", "relative_energy_ev": 0.000}
{"conformer": "2", "shape": "C3-C4-C5-O6 11°; C4-C5-O6-H14 60°; C4-C5-C7-C8 -107°", "relative_energy_ev": 0.031}
{"conformer": "3", "shape": "C3-C4-C5-O6 -1°; C4-C5-O6-H14 -76°; C4-C5-C7-C8 20°", "relative_energy_ev": 0.037}
{"conformer": "4", "shape": "C3-C4-C5-O6 2°; C4-C5-O6-H14 -175°; C4-C5-C7-C8 106°", "relative_energy_ev": 0.051}
{"conformer": "5", "shape": "C3-C4-C5-O6 151°; C4-C5-O6-H14 174°; C4-C5-C7-C8 -112°", "relative_energy_ev": 0.051}

19
C#C/C=C/[C@H](O)C(=C)C conformer 1, 0.000 eV
C -4.173 -0.835 0.783
C -2.982 -0.693 0.926
C -1.581 -0.514 1.120
C -0.679 -0.811 0.178
C 0.797 -0.628 0.342
O 1.050 -0.148 1.655
C 1.351 0.317 -0.702
C 2.281 -0.106 -1.559
C 0.807 1.714 -0.702
H -5.218 -0.963 0.651
H -1.250 -0.124 2.073
H -1.000 -1.202 -0.780
H 1.276 -1.605 0.201
H 1.999 -0.038 1.742
H 2.691 0.549 -2.315
H 2.649 -1.124 -1.529
H 0.937 2.176 0.276
H 1.306 2.325 -1.451
H -0.263 1.709 -0.909

19
C#C/C=C/[C@H](O)C(=C)C conformer 2, 0.031 eV
C 1.949 -1.334 -3.514
C 1.281 -1.273 -2.510
C 0.472 -1.214 -1.338
C 0.852 -0.584 -0.219
C 0.010 -0.495 1.024
O -1.113 -1.362 0.985
C -0.506 0.913 1.205
C 0.004 1.694 2.157
C -1.570 1.361 0.252
H 2.541 -1.384 -4.393
H -0.495 -1.698 -1.379
H 1.809 -0.079 -0.181
H 0.644 -0.735 1.883
H -0.788 -2.261 0.899
H -0.325 2.718 2.276
H 0.760 1.331 2.839
H -1.225 1.278 -0.780
H -1.849 2.394 0.445
H -2.452 0.730 0.348

19
C#C/C=C/[C@H](O)C(=C)C conformer 3, 0.037 eV
C 0.363 1.613 4.160
C 0.383 0.880 3.200
C 0.433 0.002 2.079
C -0.379 0.122 1.024
C -0.350 -0.794 -0.163
O 0.652 -1.798 -0.060
C -0.214 -0.070 -1.486
C 0.251 1.179 -1.566
C -0.578 -0.883 -2.692
H 0.339 2.261 5.000
H 1.159 -0.800 2.107
H -1.124 0.909 1.006
H -1.292 -1.352 -0.179
H 1.496 -1.373 -0.238
H 0.384 1.659 -2.525
H 0.509 1.747 -0.683
H -1.641 -1.127 -2.678
H -0.359 -0.347 -3.612
H -0.033 -1.827 -2.693

19
C#C/C=C/[C@H](O)C(=C)C conformer 4, 0.051 eV
C 3.581 -0.361 2.470
C 2.729 0.114 1.758
C 1.729 0.701 0.929
C 1.011 -0.013 0.055
C -0.060 0.572 -0.817
O -0.129 1.959 -0.571
C -1.377 -0.147 -0.590
C -2.373 0.418 0.093
C -1.476 -1.517 -1.190
H 4.326 -0.787 3.095
H 1.555 1.764 1.024
H 1.188 -1.076 -0.045
H 0.230 0.393 -1.863
H -0.872 2.304 -1.071
H -3.306 -0.105 0.241
H -2.268 1.400 0.531
H -1.352 -1.474 -2.274
H -2.439 -1.971 -0.970
H -0.696 -2.175 -0.805

C#C/C=C\[C@H](O)C(=C)C:

{"conformer": "1", "shape": "C3-C4-C5-O6 -128°; C4-C5-O6-H14 58°; C4-C5-C7-C8 111°", "relative_energy_ev": 0.000}
{"conformer": "2", "shape": "C3-C4-C5-O6 -147°; C4-C5-O6-H14 -179°; C4-C5-C7-C8 -122°", "relative_energy_ev": 0.020}
{"conformer": "3", "shape": "C3-C4-C5-O6 -125°; C4-C5-O6-H14 59°; C4-C5-C7-C8 -108°", "relative_energy_ev": 0.032}
{"conformer": "4", "shape": "C3-C4-C5-O6 -122°; C4-C5-O6-H14 62°; C4-C5-C7-C8 -14°", "relative_energy_ev": 0.039}
{"conformer": "5", "shape": "C3-C4-C5-O6 -131°; C4-C5-O6-H14 -72°; C4-C5-C7-C8 3°", "relative_energy_ev": 0.074}

19
C#C/C=C\[C@H](O)C(=C)C conformer 1, 0.000 eV
C -2.010 -2.552 1.048
C -1.204 -2.276 0.192
C -0.244 -1.987 -0.823
C 0.123 -0.747 -1.176
C -0.421 0.518 -0.578
O -0.864 1.386 -1.612
C 0.642 1.211 0.236
C 1.177 2.369 -0.149
C 1.037 0.500 1.495
H -2.721 -2.789 1.800
H 0.206 -2.839 -1.315
H 0.867 -0.611 -1.952
H -1.252 0.266 0.089
H -1.529 0.914 -2.118
H 0.856 2.859 -1.055
H 1.938 2.846 0.452
H 1.403 -0.506 1.283
H 0.179 0.391 2.161
H 1.816 1.048 2.020

19
C#C/C=C\[C@H](O)C(=C)C conformer 2, 0.020 eV
C 1.877 -1.054 2.611
C 1.075 -1.497 1.823
C 0.140 -2.043 0.896
C -0.744 -1.306 0.211
C -0.858 0.183 0.316
O -2.241 0.484 0.127
C -0.005 0.889 -0.713
C 0.927 1.758 -0.317
C -0.267 0.565 -2.152
H 2.582 -0.663 3.302
H 0.171 -3.114 0.751
H -1.424 -1.790 -0.477
H -0.531 0.496 1.311
H -2.336 1.438 0.175
H 1.098 1.955 0.732
H 1.549 2.278 -1.033
H -1.325 0.679 -2.387
H 0.003 -0.470 -2.368
H 0.310 1.213 -2.808

19
C#C/C=C\[C@H](O)C(=C)C conformer 3, 0.032 eV
C 0.813 3.461 -0.727
C -0.060 2.633 -0.831
C -1.117 1.684 -0.967
C -0.962 0.359 -0.824
C 0.340 -0.317 -0.514
O 0.620 -1.308 -1.504
C 0.292 -1.012 0.823
C 0.961 -0.504 1.858
C -0.541 -2.254 0.916
H 1.582 4.187 -0.633
H -2.096 2.086 -1.192
H -1.823 -0.285 -0.950
H 1.133 0.433 -0.489
H 0.652 -0.866 -2.355
H 0.914 -0.964 2.835
H 1.564 0.388 1.752
H -1.580 -2.056 0.648
H -0.520 -2.653 1.928
H -0.171 -3.011 0.227

19
C#C/C=C\[C@H](O)C(=C)C conformer 4, 0.039 eV
C -0.433 1.609 3.173
C -0.446 0.503 2.690
C -0.469 -0.819 2.153
C -0.496 -1.096 0.841
C -0.553 -0.072 -0.246
O -1.720 -0.294 -1.047
C 0.630 -0.098 -1.182
C 1.746 -0.769 -0.895
C 0.479 0.727 -2.424
H -0.415 2.586 3.588
H -0.457 -1.629 2.870
H -0.516 -2.130 0.520
H -0.605 0.926 0.202
H -2.485 -0.186 -0.478
H 2.595 -0.737 -1.563
H 1.846 -1.351 0.010
H 1.395 0.710 -3.010
H 0.246 1.763 -2.169
H -0.343 0.358 -3.033

C#C/C=C/[C@H](O)C(C)(C)C:

{"conformer": "1", "shape": "C3-C4-C5-O6 -122°; C4-C5-O6-H15 52°; C4-C5-C7-C8 -62°", "relative_energy_ev": 0.000}
{"conformer": "2", "shape": "C3-C4-C5-O6 5°; C4-C5-O6-H15 171°; C4-C5-C7-C8 -61°", "relative_energy_ev": 0.032}
{"conformer": "3", "shape": "C3-C4-C5-O6 -131°; C4-C5-O6-H15 175°; C4-C5-C7-C8 -66°", "relative_energy_ev": 0.056}

C#C/C=C\[C@H](O)C(C)(C)C:

{"conformer": "1", "shape": "C3-C4-C5-O6 -127°; C4-C5-O6-H15 59°; C4-C5-C7-C8 -180°", "relative_energy_ev": 0.000}
{"conformer": "2", "shape": "C3-C4-C5-O6 -135°; C4-C5-O6-H15 171°; C4-C5-C7-C8 176°", "relative_energy_ev": 0.039}
{"conformer": "3", "shape": "C3-C4-C5-O6 29°; C4-C5-O6-H15 -45°; C4-C5-C7-C8 -172°", "relative_energy_ev": 0.057}
{"conformer": "4", "shape": "C3-C4-C5-O6 26°; C4-C5-O6-H15 173°; C4-C5-C7-C8 -176°", "relative_energy_ev": 0.206}